**Bond dissociation enthalpies, computed (isolated molecules, 298.15 K, ±2 kJ/mol)**

C[Si](C)(C)OC=COC(F)(F)F:

bond	radicals formed	bond dissociation enthalpy (kJ/mol)
C-O	C[Si](C)(C)OC=C[O] + F[C](F)F	290.2
C-Si	[CH3] + C[Si](C)OC=COC(F)(F)F	397.7
O-Si	C[Si](C)C + [O]C=COC(F)(F)F	402.8
C-H	[CH2][Si](C)(C)OC=COC(F)(F)F + [H]	425.7
C-H	C[Si](C)(C)O[C]=COC(F)(F)F + [H]	450.6
C-O	[CH]=CO[Si](C)(C)C + [O]C(F)(F)F	453.1
C-O	C[Si](C)(C)[O] + [CH]=COC(F)(F)F	466.8
C-H	C[Si](C)(C)OC=[C]OC(F)(F)F + [H]	478.6
C-F	C[Si](C)(C)OC=CO[C](F)F + [F]	536.0

C[Si](C)(C)OC=COc1ccccc1:

bond	radicals formed	bond dissociation enthalpy (kJ/mol)
C-O	C[Si](C)(C)OC=C[O] + [c]1ccccc1	288.8
C-O	[CH]=CO[Si](C)(C)C + [O]c1ccccc1	331.9
O-Si	C[Si](C)C + [O]C=COc1ccccc1	392.2
C-Si	[CH3] + C[Si](C)OC=COc1ccccc1	398.4
C-H	[CH2][Si](C)(C)OC=COc1ccccc1 + [H]	425.4
C-H	C[Si](C)(C)O[C]=COc1ccccc1 + [H]	456.3
C-H	C[Si](C)(C)OC=[C]Oc1ccccc1 + [H]	465.0
C-O	C[Si](C)(C)[O] + [CH]=COc1ccccc1	469.2
C-H	C[Si](C)(C)OC=COc1c[c]ccc1 + [H]	471.7
C-H	C[Si](C)(C)OC=COc1cc[c]cc1 + [H]	475.5
C-H	C[Si](C)(C)OC=COc1[c]cccc1 + [H]	477.4

C[Si](C)(C)OC=CS(C)(=O)=O:

bond	radicals formed	bond dissociation enthalpy (kJ/mol)
C-S	C[Si](C)(C)OC=C[S](=O)=O + [CH3]	301.4
C-S	[CH]=CO[Si](C)(C)C + C[S](=O)=O	353.7
C-Si	[CH3] + C[Si](C)OC=CS(C)(=O)=O	397.6
C-H	[CH2][Si](C)(C)OC=CS(C)(=O)=O + [H]	424.6
C-H	[CH2]S(=O)(=O)C=CO[Si](C)(C)C + [H]	434.5
C-H	C[Si](C)(C)O[C]=CS(C)(=O)=O + [H]	437.9
O-Si	C[Si](C)C + CS(=O)(=O)C=C[O]	445.5
C-H	C[Si](C)(C)OC=[C]S(C)(=O)=O + [H]	472.8
C-O	C[Si](C)(C)[O] + [CH]=CS(C)(=O)=O	475.0

C[Si](C)(C)OC=C[N+](=O)[O-]:

bond	radicals formed	bond dissociation enthalpy (kJ/mol)
C-N	[CH]=CO[Si](C)(C)C + O=[N+][O-]	308.3
C-Si	[CH3] + C[Si](C)OC=C[N+](=O)[O-]	398.3
C-H	[CH2][Si](C)(C)OC=C[N+](=O)[O-] + [H]	424.6
O-Si	C[Si](C)C + [O]C=C[N+](=O)[O-]	440.6
C-H	C[Si](C)(C)O[C]=C[N+](=O)[O-] + [H]	444.1
C-O	C[Si](C)(C)[O] + [CH]=C[N+](=O)[O-]	480.1
C-H	C[Si](C)(C)OC=[C][N+](=O)[O-] + [H]	491.0

C[Si](C)(C)OC=Cc1ccc(C#N)cc1:

bond	radicals formed	bond dissociation enthalpy (kJ/mol)
O-Si	C[Si](C)C + N#Cc1ccc(C=C[O])cc1	393.4
C-Si	[CH3] + C[Si](C)OC=Cc1ccc(C#N)cc1	396.7
C-H	[CH2][Si](C)(C)OC=Cc1ccc(C#N)cc1 + [H]	424.0
C-H	C[Si](C)(C)OC=[C]c1ccc(C#N)cc1 + [H]	441.3
C-H	C[Si](C)(C)O[C]=Cc1ccc(C#N)cc1 + [H]	445.7
C-O	C[Si](C)(C)[O] + [CH]=Cc1ccc(C#N)cc1	469.0
C-H	C[Si](C)(C)OC=Cc1[c]cc(C#N)cc1 + [H]	472.5
C-H	C[Si](C)(C)OC=Cc1c[c]c(C#N)cc1 + [H]	477.1
C-C	[CH]=CO[Si](C)(C)C + N#Cc1cc[c]cc1	500.5
C-C	C[Si](C)(C)OC=Cc1cc[c]cc1 + [C]#N	565.5

C[Si](C)(C)OC=Cc1ccc(Cl)cc1:

bond	radicals formed	bond dissociation enthalpy (kJ/mol)
O-Si	C[Si](C)C + [O]C=Cc1ccc(Cl)cc1	386.9
C-Si	[CH3] + C[Si](C)OC=Cc1ccc(Cl)cc1	399.4
C-Cl	C[Si](C)(C)OC=Cc1cc[c]cc1 + [Cl]	408.1
C-H	[CH2][Si](C)(C)OC=Cc1ccc(Cl)cc1 + [H]	426.5
C-H	C[Si](C)(C)OC=[C]c1ccc(Cl)cc1 + [H]	440.4
C-H	C[Si](C)(C)O[C]=Cc1ccc(Cl)cc1 + [H]	446.3
C-O	C[Si](C)(C)[O] + [CH]=Cc1ccc(Cl)cc1	466.1
C-H	C[Si](C)(C)OC=Cc1[c]cc(Cl)cc1 + [H]	471.0
C-H	C[Si](C)(C)OC=Cc1c[c]c(Cl)cc1 + [H]	476.9
C-C	[CH]=CO[Si](C)(C)C + Clc1cc[c]cc1	497.9

C[Si](C)(C)OC=Cc1ccc(F)cc1:

bond	radicals formed	bond dissociation enthalpy (kJ/mol)
O-Si	C[Si](C)C + [O]C=Cc1ccc(F)cc1	385.8
C-Si	[CH3] + C[Si](C)OC=Cc1ccc(F)cc1	395.9
C-H	[CH2][Si](C)(C)OC=Cc1ccc(F)cc1 + [H]	424.0
C-H	C[Si](C)(C)OC=[C]c1ccc(F)cc1 + [H]	441.8
C-H	C[Si](C)(C)O[C]=Cc1ccc(F)cc1 + [H]	446.8
C-O	C[Si](C)(C)[O] + [CH]=Cc1ccc(F)cc1	465.5
C-H	C[Si](C)(C)OC=Cc1[c]cc(F)cc1 + [H]	471.6
C-H	C[Si](C)(C)OC=Cc1c[c]c(F)cc1 + [H]	479.9
C-C	[CH]=CO[Si](C)(C)C + Fc1cc[c]cc1	497.6
C-F	C[Si](C)(C)OC=Cc1cc[c]cc1 + [F]	530.8

C[Si](C)(C)OC=Cc1ccc(N)cc1:

bond	radicals formed	bond dissociation enthalpy (kJ/mol)
N-H	C[Si](C)(C)OC=Cc1ccc([NH])cc1 + [H]	367.0
O-Si	C[Si](C)C + Nc1ccc(C=C[O])cc1	373.7
C-Si	[CH3] + C[Si](C)OC=Cc1ccc(N)cc1	399.9
C-H	[CH2][Si](C)(C)OC=Cc1ccc(N)cc1 + [H]	424.0
C-H	C[Si](C)(C)OC=[C]c1ccc(N)cc1 + [H]	434.5
C-N	C[Si](C)(C)OC=Cc1cc[c]cc1 + [NH2]	435.4
C-H	C[Si](C)(C)O[C]=Cc1ccc(N)cc1 + [H]	444.7
C-O	C[Si](C)(C)[O] + [CH]=Cc1ccc(N)cc1	462.8
C-H	C[Si](C)(C)OC=Cc1[c]cc(N)cc1 + [H]	470.0
C-H	C[Si](C)(C)OC=Cc1c[c]c(N)cc1 + [H]	471.9
C-C	[CH]=CO[Si](C)(C)C + Nc1cc[c]cc1	496.7